Reaction energies (calculated, gas phase, 298.15 K, from a machine-learned potential, ±0.02 eV)

reaction: type; heat of reaction (eV)
CC(=S)OCCO + methane, C → ethane, CC + OCCOC=S: exchange of groups with methane; 0.388
CC(=S)OCCO + chlorine, ClCl → CC(=S)OC(Cl)CO + hydrogen chloride, Cl: chlorination of a saturated carbon; -1.283
CC(=S)OCCl + methane, C → ethane, CC + S=COCCl: exchange of groups with methane; 0.409
CC(=S)OCCl + chlorine, ClCl → CC(=S)OC(Cl)Cl + hydrogen chloride, Cl: chlorination of a saturated carbon; -1.096
CC(=S)OCN(C)C + methane, C → ethane, CC + CN(C)COC=S: exchange of groups with methane; 0.384
CC(=S)OCN(C)C + chlorine, ClCl → CC(=S)OC(Cl)N(C)C + hydrogen chloride, Cl: chlorination of a saturated carbon; -1.342
CC(=S)OCP(C)C + chlorine, ClCl → CP(C)COC(=S)CCl + hydrogen chloride, Cl: chlorination of a saturated carbon; -1.074
CC(=S)OCP(C)C + chlorine, ClCl → CC(=S)OC(Cl)P(C)C + hydrogen chloride, Cl: chlorination of a saturated carbon; -1.244
CC(=S)OC[SiH3] + chlorine, ClCl → [SiH3]COC(=S)CCl + hydrogen chloride, Cl: chlorination of a saturated carbon; -1.035
CC(=S)OC[SiH3] + chlorine, ClCl → CC(=S)OC([SiH3])Cl + hydrogen chloride, Cl: chlorination of a saturated carbon; -1.222
CCOC(=S)CC(F)F + methane, C → CCOC(=S)CC + FCF: exchange of groups with methane; 0.334
CCOC(=S)CC(F)F + chlorine, ClCl → CC(Cl)OC(=S)CC(F)F + hydrogen chloride, Cl: chlorination of a saturated carbon; -1.270
CCOC(=S)CCCO → C=CCC(=S)OCC + water, O: loss of water; 0.472
CCOC(=S)CCCO + methane, C → ethane, CC + COC(=S)CCCO: exchange of groups with methane; 0.287
CCOC(=S)CSC + chlorine, ClCl → CSCC(=S)OC(C)Cl + hydrogen chloride, Cl: chlorination of a saturated carbon; -1.258
CCOC(=S)CSC + methane, C → CCOC=S + CCSC: exchange of groups with methane; 0.372